**Isomers of C11H22N2, calculated (gas phase, 298.15 K, from a machine-learned potential, ±0.6 kcal/mol)**

| isomer | enthalpy above the lowest of these (kcal/mol) |
| --- | --- |
| C1CCN[C@@H]2NCCCC[C@@H]2CC1 | 0.0 |
| CN(C)[C@@H]1CC[C@H]2CCCNC[C@H]21 | 2.4 |
| C1CNCC[C@@H]2CCNCC[C@@H]2C1 | 5.8 |